Geometry and vibrations of CC(=O)NC(=O)[C@@H]1N(C#N)CCC[C@@]1(C(F)(F)F)S(C)(=O)=O, C11H14F3N3O4S, calculated (isolated molecules, Å, at the energy minimum):

Harmonic vibrations (cm^-1): 31, 50, 60, 78, 84, 93, 109, 124, 141, 144, 157, 167, 198, 217, 225, 239, 245, 270, 281, 299, 302, 313, 322, 345, 365, 375, 424, 464, 502, 513, 518, 548, 558, 573, 576, 581, 611, 636, 650, 693, 721, 761, 799, 829, 848, 876, 909, 940, 985, 991, 1000, 1004, 1023, 1054, 1063, 1076, 1117, 1137, 1176, 1181, 1196, 1206, 1231, 1233, 1253, 1260, 1282, 1300, 1352, 1356, 1371, 1382, 1384, 1403, 1408, 1410, 1454, 1459, 1472, 1474, 1493, 1494, 1502, 1510, 1513, 1778, 1800, 2273, 3033, 3052, 3053, 3057, 3070, 3072, 3124, 3128, 3134, 3142, 3174, 3180, 3212, 3599
Zero-point energy: 7.244 eV
Entropy at 298.15 K (vibrations below 60 cm^-1 counted as 60): 632.0 J/(mol K)
Rotational constants (GHz): 0.425, 0.245, 0.214

36
C11H14F3N3O4S
F -1.1738 2.1493 -1.8550
O 0.9098 -2.7369 -0.0809
O -0.2981 0.1760 2.6120
F 0.2427 2.9497 -0.4712
C 2.0315 -2.3178 0.0861
O -2.3074 1.6192 2.4642
N -0.1121 -0.4467 -1.5144
H -2.4812 -0.4303 0.7683
C 1.4983 0.1467 0.2823
C 0.0446 -0.0856 -0.1037
H 3.7779 -2.9957 -0.8963
C -2.3748 0.3340 -0.0042
N 1.8876 -0.9419 -2.9200
H -3.4331 -0.9304 -1.3620
C -0.9967 1.0074 0.2325
S -0.9662 1.3231 2.0628
C -0.9246 2.3238 -0.5571
H -3.1639 1.0608 0.1687
N 2.3164 -0.9728 0.3136
F -1.8599 3.1688 -0.0935
C 3.2586 -3.1821 0.0441
C 0.0105 2.7520 2.3914
H 1.0066 2.6173 1.9871
H -0.4873 3.6262 1.9863
C -2.5322 -0.3171 -1.3821
H 3.9363 -2.9541 0.8650
H 0.0233 2.7923 3.4794
C 0.9537 -0.7271 -2.2600
H 3.2804 -0.7290 0.4827
H -0.2589 -0.9506 0.4909
O 1.9645 1.2234 0.5669
H 2.9564 -4.2221 0.0884
H -2.6723 0.4432 -2.1450
C -1.3504 -1.1963 -1.7572
H -1.3813 -1.4645 -2.8102
H -1.3251 -2.1124 -1.1603